Reaction enthalpies from bond strengths (calculated, isolated molecules, 298.15 K, bond dissociation enthalpies in kJ/mol, from a machine-learned potential, ±2 kJ/mol)

CC(=O)Oc1cc(C#N)on1 + hydrogen chloride (Cl) → N#Cc1cc(OC(=O)CCl)no1 + hydrogen ([H][H]); broken C-H in CC(=O)Oc1cc(C#N)on1 412.0, Cl-H in hydrogen chloride (Cl) 431.1; formed C-Cl in N#Cc1cc(OC(=O)CCl)no1 313.1, H-H in hydrogen ([H][H]) 435.4; ΔH 843.1 - 748.5 = 94.6 kJ/mol